# Electron affinities of radicals, calculated (isolated molecules, 298.15 K, ±0.5 kcal/mol)

radical: anion; electron affinity (kcal/mol)
[NH]Cc1cc(N)cc(Br)c1: [NH-]Cc1cc(N)cc(Br)c1; 28.0
[NH]c1cc(Br)cc(CN)c1: [NH-]c1cc(Br)cc(CN)c1; 48.7